**Isomers of C8H13F3N2O2 (computed, gas phase, 298.15 K, ±3 kJ/mol)**

isomer	enthalpy above the lowest of these (kJ/mol)
CN[C@@H]1CC[C@@H](C(N)=O)[C@@H]1OC(F)(F)F	0.0
O=C(CC(F)(F)F)N[C@@H]1CCOCNC1	42.8
ON[C@@H]1CC[C@@H]2NCC[C@@]21OC(F)(F)F	207.7
CN(C[N+](=O)[O-])[C@@H]1CCC[C@H]1C(F)(F)F	308.7